**Acidities of c1c[nH]c(COc2ccc3cccnc3c2)c1 (computed, isolated molecules, 298.15 K, ±3 kJ/mol)**

ion formed: atom; deprotonation enthalpy (kJ/mol)
- c1c[n-]c(COc2ccc3cccnc3c2)c1: N; 1460.8